Conformers of C#CC[C@H](C=C)OC(=O)COC(F)(F)F, computed (gas phase, atoms numbered as in the SMILES, hydrogens last, machine-learned potential, ±0.1 kcal/mol):

| conformer | shape | ΔE (kcal/mol) |
| --- | --- | --- |
| 1 | C2-C3-C4-C5 59°; C3-C4-C5-C6 118°; C3-C4-O7-C8 -79°; C4-O7-C8-O9 -1°; O7-C8-C10-O11 176° | 0.00 |
| 2 | C2-C3-C4-C5 -63°; C3-C4-C5-C6 -122°; C3-C4-O7-C8 -83°; C4-O7-C8-O9 0°; O7-C8-C10-O11 177° | 0.27 |
| 3 | C2-C3-C4-C5 -66°; C3-C4-C5-C6 115°; C3-C4-O7-C8 -82°; C4-O7-C8-O9 1°; O7-C8-C10-O11 -172° | 0.35 |
| 4 | C2-C3-C4-C5 179°; C3-C4-C5-C6 -119°; C3-C4-O7-C8 -109°; C4-O7-C8-O9 -9°; O7-C8-C10-O11 178° | 0.42 |
| 5 | C2-C3-C4-C5 61°; C3-C4-C5-C6 -119°; C3-C4-O7-C8 -80°; C4-O7-C8-O9 1°; O7-C8-C10-O11 -11° | 0.63 |